# Reaction energies (calculated, isolated molecules, 298.15 K, ±0.4 to 0.9 kcal/mol)

| reaction | type | ΔH (kcal/mol) | Gibbs energy of reaction (kcal/mol) |
| --- | --- | --- | --- |
| N#Cc1ccc(C2=NNCC2)cc1 + ClCl → N#Cc1ccc(C2=NNCC2)c(Cl)c1 + Cl | chlorination of the aromatic ring | -25.4 | -24.5 |
| N#Cc1ccc(C2=NNCC2)cc1 + O[N+](=O)[O-] → N#Cc1ccc(C2=NNCC2)c([N+](=O)[O-])c1 + O | nitration of the aromatic ring with nitric acid | -23.0 | -21.3 |
| NCC1=NNCC1 + ClCl → NCC1=NNC(Cl)C1 + Cl | chlorination of a saturated carbon | -34.5 | -34.0 |
| NCC1=NNCC1 + [H][H] → NCC1CCNN1 | hydrogenation of the C=N bond | -11.3 | -2.6 |
| Nc1ccc(C2=NNCC2)cc1 + O[N+](=O)[O-] → Nc1ccc(C2=NNCC2)cc1[N+](=O)[O-] + O | nitration of the aromatic ring with nitric acid | -33.1 | -31.5 |
| Nc1ccc(C2=NNCC2)cc1 + ClCl → Nc1ccc(C2=NNCC2Cl)cc1 + Cl | chlorination of a saturated carbon | -29.0 | -28.3 |
| O=[N+]([O-])C1=NNCC1 + [H][H] → O=[N+]([O-])C1CCNN1 | hydrogenation of the C=N bond | -20.7 | -11.8 |
| O=[N+]([O-])C1=NNCC1 + ClCl → O=[N+]([O-])C1=NNC(Cl)C1 + Cl | chlorination of a saturated carbon | -31.9 | -31.3 |
| OB(O)C1=NNCC1 + [H][H] → OB(O)C1CCNN1 | hydrogenation of the C=N bond | -8.5 | 0.3 |
| OB(O)C1=NNCC1 + ClCl → OB(O)C1=NNC(Cl)C1 + Cl | chlorination of a saturated carbon | -34.1 | -33.6 |
| OCC1=NNCC1 + C → CC1=NNCC1 + CO | exchange of groups with methane | 5.3 | 3.3 |
| OCC1=NNCC1 + [H][H] → OCC1CCNN1 | hydrogenation of the C=N bond | -11.3 | -2.6 |
| SC1=NNCC1 + ClCl → SC1=NNCC1Cl + Cl | chlorination of a saturated carbon | -27.6 | -27.2 |
| SC1=NNCC1 + [H][H] → SC1CCNN1 | hydrogenation of the C=N bond | -12.2 | -3.9 |
| c1ccc(C2=NNCC2)cc1 + O[N+](=O)[O-] → O=[N+]([O-])c1ccccc1C1=NNCC1 + O | nitration of the aromatic ring with nitric acid | -25.8 | -24.1 |
| c1ccc(C2=NNCC2)cc1 + ClCl → ClC1CC(c2ccccc2)=NN1 + Cl | chlorination of a saturated carbon | -34.2 | -33.5 |